Calculated positions (Å), a relaxed molecule. Atoms in the order of the SMILES, hydrogens last

COc1ccc(-c2ccc([S@](C)=O)cc2)cc1

Bonds of each atom but hydrogen, with their lengths:
C1: O2 1.415, H18 1.091, H19 1.091, H20 1.085
O2: C1 1.415, C3 1.357
C3: O2 1.357, C4 1.396, C17 1.392
C4: C3 1.396, C5 1.382, H21 1.081
C5: C4 1.382, C6 1.401, H22 1.081
C6: C5 1.401, C7 1.476, C16 1.391
C7: C6 1.476, C8 1.398, C15 1.401
C8: C7 1.398, C9 1.391, H23 1.082
C9: C8 1.391, C10 1.387, H24 1.081
C10: C9 1.387, S11 1.789, C14 1.391
S11: C10 1.789, C12 1.799, O13 1.482
C12: S11 1.799, H25 1.087, H26 1.088, H27 1.090
O13: S11 1.482
C14: C10 1.391, C15 1.387, H28 1.084
C15: C7 1.401, C14 1.387, H29 1.081
C16: C6 1.391, C17 1.394, H30 1.082
C17: C3 1.392, C16 1.394, H31 1.078

Angles: C1–O2–C3 117°, O2–C3–C4 116°, O2–C3–C17 125°, C4–C3–C17 120°, C3–C4–C5 120°, C4–C5–C6 121°, C5–C6–C7 121°, C5–C6–C16 118°, C7–C6–C16 121°, C6–C7–C8 121°, C6–C7–C15 121°, C8–C7–C15 119°, C7–C8–C9 121°, C8–C9–C10 119°, C9–C10–S11 118°, C9–C10–C14 121°, S11–C10–C14 121°, C10–S11–C12 96°, C10–S11–O13 107°, C12–S11–O13 106°, C10–C14–C15 119°, C7–C15–C14 121°, C6–C16–C17 122°, C3–C17–C16 119°

{"atoms": ["C", "O", "C", "C", "C", "C", "C", "C", "C", "C", "S", "C", "O", "C", "C", "C", "C", "H", "H", "H", "H", "H", "H", "H", "H", "H", "H", "H", "H", "H", "H"],
 "positions": [[1.808, 5.375, 1.676], [0.677, 4.939, 0.945], [0.585, 3.609, 0.69], [-0.532, 3.206, -0.044], [-0.713, 1.872, -0.356], [0.208, 0.899, 0.055], [0.009, -0.524, -0.283], [0.325, -1.531, 0.634], [0.144, -2.873, 0.316], [-0.37, -3.21, -0.927], [-0.574, -4.942, -1.324], [-2.359, -4.982, -1.1], [0.0, -5.718, -0.2], [-0.676, -2.229, -1.864], [-0.493, -0.894, -1.537], [1.313, 1.318, 0.789], [1.513, 2.66, 1.108], [1.839, 4.916, 2.665], [2.732, 5.149, 1.142], [1.701, 6.45, 1.779], [-1.248, 3.955, -0.351], [-1.593, 1.573, -0.908], [0.7, -1.261, 1.612], [0.389, -3.663, 1.012], [-2.674, -6.007, -1.279], [-2.58, -4.681, -0.078], [-2.827, -4.309, -1.818], [-1.04, -2.503, -2.848], [-0.709, -0.129, -2.27], [2.053, 0.593, 1.1], [2.391, 2.944, 1.666]]}